Bond strengths of C=CCCC(F)C=O, calculated (isolated molecules, 298.15 K, from a machine-learned potential, ±0.5 kcal/mol)

bond: radicals formed; bond dissociation enthalpy (kcal/mol)
C-H: [CH]=CCCC(F)C=O + [H] (hydrogen atom); 111.4
C-H: C=[C]CCC(F)C=O + [H] (hydrogen atom); 108.0
C-F: C=CCC[CH]C=O + [F] (fluorine atom); 103.0
C-C: [CH]=C (vinyl radical) + [CH2]CC(F)C=O; 101.1
C-H: C=CC[CH]C(F)C=O + [H] (hydrogen atom); 100.5
C-H: C=CCCC(F)[C]=O + [H] (hydrogen atom); 89.9
C-H: C=CCC[C](F)C=O + [H] (hydrogen atom); 87.1
C-H: C=C[CH]CC(F)C=O + [H] (hydrogen atom); 86.1
C-C: [CH2]CC=C + O=C[CH]F; 82.7
C-C: C=CCC[CH]F + [CH]=O (formyl radical); 82.6
C-C: [CH2]C=C (allyl radical) + [CH2]C(F)C=O; 76.3